## Heats of reaction (calculated, gas phase, 298.15 K, from a machine-learned potential, ±3 kJ/mol)

reaction                                                          type                                                       reaction enthalpy (kJ/mol)  ΔG (kJ/mol)
CC(C)(C)c1nsc(Cl)n1 + Cl -> CC(C)(C)c1ncsn1 + ClCl                reverse of the chlorination of the aromatic ring           112.3                       110.0
CC(C)(CCl)c1nn[nH]c1B(O)O + Cl -> CC(C)(C)c1nn[nH]c1B(O)O + ClCl  reverse of the chlorination of a saturated carbon          120.3                       117.6
CC + CC(C)c1nn[nH]c1B(O)O -> CC(C)(C)c1nn[nH]c1B(O)O + C          reverse of the exchange of groups with methane             -18.0                       -11.4
CC(C)(C)c1nn[nH]c1CO + Cl -> CC(C)(C)c1nn[nH]c1CCl + O            reverse of the exchange of chlorine for hydroxyl           -18.9                       -20.7
COC(O)c1c(C(C)(C)C)nnc2nnsc12 -> CC(C)(C)c1nnc2nnsc2c1C=O + CO    reverse of the addition of methanol to the carbonyl group  39.6                        -13.2
CN=Cc1c(C(C)(C)C)nnc2nnsc12 + O -> CC(C)(C)c1nnc2nnsc2c1C=O + CN  reverse of the imine formation with methylamine            36.7                        31.2
CC(C)(C)c1nnc(Cl)[nH]1 + Cl -> CC(C)(C)c1nnc[nH]1 + ClCl          reverse of the chlorination of the aromatic ring           110.5                       108.5
CC(C)C + Cc1nnc[nH]1 -> CC(C)(C)c1nnc[nH]1 + C                    reverse of the exchange of groups with methane             -17.6                       -9.0
CC(C)(CCl)c1nnco1 + Cl -> CC(C)(C)c1nnco1 + ClCl                  reverse of the chlorination of a saturated carbon          114.7                       112.4
CC(C)C + Cc1nnco1 -> CC(C)(C)c1nnco1 + C                          reverse of the exchange of groups with methane             -18.2                       -10.2